**Enthalpies of isomers, computed (gas phase, 298.15 K)**

**C5H8O3S (±0.018 eV)**

| isomer | ΔH relative to the lowest isomer listed (eV) |
| --- | --- |
| CSCC(=O)CC(=O)O | 0.000 |
| COC(=O)CC(=O)CS | 0.400 |
| CS/C(O)=C/C(=O)CO | 0.672 |
| O=C(CS)C(=O)CCO | 0.948 |
| CSCC(=O)C(=O)CO | 1.014 |
| COCC(=O)/C=C(\O)S | 1.177 |
| CC(=O)/C=C(\O)[S@](C)=O | 1.357 |
| C[S@](=O)CC(=O)/C=C\O | 1.429 |

**C12H6F3NS (±0.03 eV)**

| isomer | ΔH relative to the lowest isomer listed (eV) |
| --- | --- |
| N#Cc1ccc(-c2ccc(C(F)(F)F)cc2)s1 | 0.000 |
| FC(F)(F)c1cccc(C#Cc2cnsc2)c1 | 1.414 |

**C15H22F5NOS2 (±0.015 eV)**

| isomer | ΔH relative to the lowest isomer listed (eV) |
| --- | --- |
| CC(C)(CC(F)F)[C@]1(/C=N/O)[C@H](C(F)(F)F)C[C@@H]2CC[C@@H](S)S[C@H]21 | 0.000 |
| CC(C)(CC(F)F)[C@]1(/C=N\O)[C@H](C(F)(F)F)C[C@H]2CC[C@H](S)S[C@H]21 | 0.219 |
| CC(C)(CC(F)F)[C@]1(/C=N/O)[C@@H]2S[C@@H](S)CC[C@@H]2C[C@@H]1C(F)(F)F | 0.231 |
| CC(C)(CC(F)F)[C@]1(/C=N\O)[C@H](C(F)(F)F)C[C@H]2CC[C@@H](S)S[C@H]21 | 0.293 |

**C13H19N3O2 (±0.012 eV)**

| isomer | ΔH relative to the lowest isomer listed (eV) |
| --- | --- |
| c1cnnc(O[C@H]2N[C@H]3CCCCCC[C@@H]3O2)c1 | 0.000 |
| c1cnnc(O[C@H]2N[C@@H]3CCCCCC[C@H]3O2)c1 | 0.038 |
| c1cnnc(O[C@H]2N[C@@H]3CCCCCC[C@@H]3O2)c1 | 0.056 |
| c1cnnc(O[C@H]2N[C@H]3CCCCCC[C@H]3O2)c1 | 0.073 |

**C9H8FNO2 (±0.01 eV)**

| isomer | ΔH relative to the lowest isomer listed (eV) |
| --- | --- |
| O=C(CO)/N=C/c1ccc(F)cc1 | 0.000 |
| O=C(CO)/N=C\c1ccc(F)cc1 | 0.150 |

**C9H17N (±0.009 eV)**

| isomer | ΔH relative to the lowest isomer listed (eV) |
| --- | --- |
| C[C@H]1CC[C@@H]2CN[C@@H]2CC1 | 0.000 |
| C[C@H]1CC[C@H]2CN[C@H]2CC1 | 0.039 |
| C[C@H]1CC[C@H]2CN[C@@H]2CC1 | 0.114 |
| C[C@H]1CC[C@@H]2CN[C@H]2CC1 | 0.122 |